## Geometry and vibrations of COC(=O)[C@H]1CC[C@H]2SCC[C@H]([C@@H](O)[Si](C)(C)C)[C@@H]2C1, C15H28O3SSi (calculated, gas phase, Å, at the energy minimum)

Frequencies (harmonic, cm-1): 24, 26, 41, 43, 58, 86, 112, 134, 138, 146, 150, 164, 167, 180, 186, 193, 203, 206, 220, 236, 267, 282, 306, 314, 340, 348, 358, 395, 400, 417, 477, 502, 542, 556, 597, 612, 627, 659, 678, 684, 698, 703, 721, 754, 762, 792, 805, 808, 848, 854, 863, 864, 877, 888, 911, 931, 964, 972, 992, 999, 1040, 1048, 1071, 1088, 1103, 1114, 1118, 1132, 1175, 1186, 1198, 1203, 1212, 1213, 1224, 1234, 1253, 1272, 1284, 1286, 1292, 1296, 1306, 1322, 1324, 1335, 1353, 1358, 1366, 1380, 1383, 1389, 1396, 1412, 1417, 1456, 1459, 1461, 1468, 1472, 1477, 1478, 1481, 1483, 1492, 1495, 1496, 1501, 1509, 1788, 2949, 2986, 3009, 3016, 3023, 3026, 3028, 3031, 3036, 3040, 3046, 3048, 3061, 3064, 3096, 3097, 3102, 3104, 3105, 3106, 3106, 3108, 3115, 3119, 3123, 3146, 3178, 3640
Zero-point energy: 1087.9 kJ/mol
Entropy at 298.15 K (vibrations below 60 cm^-1 counted as 60): 669.2 J/(mol K)
Rotational constants (GHz): 0.411, 0.186, 0.158

48
COC(=O)[C@H]1CC[C@H]2SCC[C@H]([C@@H](O)[Si](C)(C)C)[C@@H]2C1
H 0.0223 2.3559 4.0111
C -0.0575 0.8118 0.4065
H -2.0054 2.6712 2.5761
O -2.5838 -1.0000 -1.0185
C -0.6068 -2.3826 -3.4412
H -1.1884 -1.5170 0.4175
H 0.1359 -0.7578 1.8789
H 3.7156 3.2331 0.5967
H 1.5434 0.4276 3.4480
H -2.8370 -0.1086 -0.7373
C -1.0677 2.3120 2.1506
Si -0.6989 -2.7816 -1.6186
H -0.8133 0.8383 3.6977
C -1.2538 2.2107 -1.6361
H -0.3349 -3.2698 -4.0157
H -0.4640 2.9086 -1.3621
H -1.8119 2.6630 -2.4544
H 1.2765 -4.2656 -1.4621
H -1.5731 -2.0303 -3.8037
H -2.9492 -3.7785 -1.6113
C -0.2674 -0.0378 -0.8576
C 4.1220 2.4987 1.2874
C -1.3562 1.3462 1.0078
C -0.2278 1.6360 3.2333
H 1.6445 -0.3332 1.0789
H 0.1353 -1.6105 -3.6508
C -1.9586 -4.1207 -1.3124
H -1.7216 -5.0261 -1.8732
H -1.9270 0.4966 1.3971
H 4.9090 1.9220 0.8155
H 0.5510 1.6766 0.1115
H -2.0015 -4.3829 -0.2541
H 4.4957 3.0117 2.1695
O 1.9436 3.2596 2.5004
H 1.7592 -2.5911 -1.2187
C 1.0465 1.0124 2.6686
H -1.4404 0.3257 -2.6425
S -2.4311 2.1051 -0.2656
H 0.1681 1.0299 -2.7003
H 0.7193 -0.4515 -1.0900
H 0.9715 -3.4813 0.0846
C 0.9821 -3.3240 -0.9955
C -0.6920 0.8503 -2.0514
H -0.5389 3.1828 1.7590
C 2.0479 2.0804 2.2755
C -1.2215 -1.2425 -0.6476
O 3.1149 1.5487 1.6526
C 0.7254 0.0787 1.4956